## Enthalpies of homolysis (computed, isolated molecules, 298.15 K, ±0.017 eV)

### O=CC(=O)C1CO1

| bond | radicals formed | enthalpy of homolysis (eV) |
| --- | --- | --- |
| C-C | [CH]=O (formyl radical) + O=[C]C1CO1 | 3.106 |
| C-C | O=[C]C=O + [CH]1CO1 | 3.710 |
| C-H | O=[C]C(=O)C1CO1 + [H] (hydrogen atom) | 3.747 |
| C-H | O=CC(=O)[C]1CO1 + [H] (hydrogen atom) | 4.059 |
| C-H | O=CC(=O)C1[CH]O1 + [H] (hydrogen atom) | 4.500 |

### O=CC(=O)Cl

| bond | radicals formed | enthalpy of homolysis (eV) |
| --- | --- | --- |
| C-C | [CH]=O (formyl radical) + O=[C]Cl | 3.069 |
| C-Cl | O=[C]C=O + [Cl] (chlorine atom) | 3.440 |
| C-H | O=[C]C(=O)Cl + [H] (hydrogen atom) | 3.868 |

### O=CC(=O)[SiH3]

| bond | radicals formed | enthalpy of homolysis (eV) |
| --- | --- | --- |
| C-C | [CH]=O (formyl radical) + O=[C][SiH3] | 2.775 |
| C-Si | O=[C]C=O + [SiH3] | 3.055 |
| C-H | O=[C]C(=O)[SiH3] + [H] (hydrogen atom) | 3.648 |
| Si-H | O=CC(=O)[SiH2] + [H] (hydrogen atom) | 3.851 |